Proton affinities of CS(=O)(=O)NC(=S)NC=O, computed (isolated molecules, 298.15 K, ±2 kJ/mol):

ion formed                atom  proton affinity (kJ/mol)
CS(=O)(=O)NC(=[SH+])NC=O  S     850.0
CS(=O)(=O)NC(=S)NC=[OH+]  O     842.5
CS(=O)(=[OH+])NC(=S)NC=O  O     793.5